## Computed geometry (isolated molecules, Å, at the energy minimum)

43
C13H27NOSi
H -3.395 -1.036 0.403
H 0.376 -3.221 -0.016
H 3.822 0.190 -0.586
C -3.066 -0.322 1.176
C -2.319 1.818 -1.531
H -1.374 2.001 0.376
C -0.216 1.652 -1.350
H -1.555 -2.488 1.199
C 0.731 1.236 2.499
Si 1.735 -1.179 -0.495
C 3.524 -0.766 -0.154
H -3.372 0.676 0.871
H 1.342 2.123 2.313
C -0.937 -0.053 0.150
H 0.419 -1.470 -2.601
N -1.628 -0.373 1.391
H 2.077 -3.591 -0.283
H 1.955 1.516 -0.930
C 1.391 -2.884 0.188
H 3.699 -0.718 0.921
O 1.109 0.159 1.658
C -1.276 -1.687 1.902
H -0.210 -1.736 2.093
H -3.574 -0.570 2.106
H -0.325 1.474 2.391
H -1.100 -0.861 -0.591
H -0.148 0.884 -2.126
C 1.453 -1.230 -2.347
C -1.358 1.272 -0.445
H -3.253 2.274 -1.211
H -1.016 3.023 -2.980
H -1.131 3.658 -1.317
H 1.557 -2.927 1.265
H 1.711 -0.287 -2.830
C -1.133 2.758 -1.932
H 0.913 0.900 3.518
H 0.995 2.372 0.273
C 0.657 0.185 0.304
H -2.512 1.085 -2.315
H 2.086 -2.006 -2.782
C 0.983 1.545 -0.438
H 4.175 -1.536 -0.572
H -1.807 -1.859 2.837

Structure: CO[C@]1([Si](C)(C)C)C[C@@H]2CC[C@H]2[C@@H]1N(C)C

38
C12H24OSi
C -2.275 -2.536 0.175
H 1.326 2.768 1.163
H -1.000 -0.463 -1.628
C -1.224 -2.568 1.278
C 2.904 0.291 0.567
H -0.104 3.767 1.470
H -1.779 -2.677 -0.791
C 1.742 -0.616 -2.089
H 2.745 -0.712 0.964
C 2.070 2.325 -1.586
H -0.753 -3.551 1.331
C -2.103 -0.002 0.216
H -3.710 -1.134 -0.651
H 3.024 2.245 -2.109
H -2.648 0.875 0.560
H 2.872 0.990 1.403
H 1.493 -1.615 -1.732
H 0.052 2.181 2.246
C -3.026 -1.208 0.197
Si 1.646 0.702 -0.760
H -1.704 -2.390 2.245
C 0.245 2.747 1.331
H -1.687 1.180 -1.674
C -1.286 0.401 -1.028
H 0.631 -1.549 1.758
H 3.911 0.323 0.145
H -3.644 -1.187 1.100
C -0.763 -0.093 0.997
H -2.981 -3.360 0.288
H -0.787 0.309 2.010
H 2.760 -0.652 -2.482
H 0.293 -1.728 0.051
C -0.139 0.854 -0.084
H 1.077 -0.381 -2.922
H 1.304 2.583 -2.320
C -0.167 -1.500 1.016
O -0.454 2.225 0.226
H 2.138 3.153 -0.883

Structure: CO[C@]1([Si](C)(C)C)C[C@H]2CCCC[C@H]21

38
C12H24OSi
H -1.085 -1.944 -2.324
C -1.535 1.301 -2.884
H 1.906 -1.265 2.996
H 1.729 1.065 2.058
H -2.498 0.864 -2.613
C 0.674 -0.238 0.701
H 1.180 2.464 0.258
C -0.274 -1.471 0.713
C -0.213 -1.524 3.252
H 1.646 -0.409 0.231
H -0.045 -2.110 -0.139
O -0.789 1.802 0.220
H 2.327 0.648 -1.974
H 1.191 -0.138 4.139
C -0.187 -1.418 -2.648
H -1.551 2.345 -2.568
C 1.525 1.045 -2.599
H 0.459 -3.064 1.937
C -0.352 -2.329 1.966
H -1.447 1.274 -3.971
H -1.092 -0.890 3.401
H 0.198 3.094 -1.079
H -0.000 1.019 2.316
C 0.179 2.797 -0.028
Si -0.140 0.363 -2.072
H -0.092 3.662 0.573
H 1.735 0.746 -3.628
H -1.287 -2.895 1.959
H 1.575 2.132 -2.553
C -0.408 0.487 -0.184
H -0.172 -1.428 -3.740
C -1.438 -0.534 0.339
H -0.163 -2.201 4.106
H -2.203 -0.908 -0.342
C 1.026 -0.641 3.185
C 0.866 0.397 2.080
H 0.682 -1.982 -2.306
H -1.923 -0.115 1.223

Structure: CO[C@]1([Si](C)(C)C)C[C@@H]2CCCC[C@@H]21

34
C10H20Br2OSi
H 1.691 -1.088 1.032
C 1.645 0.802 2.074
H -0.466 -3.550 -1.455
H -2.478 -0.854 0.173
C -1.445 -0.568 -2.482
H 2.317 -1.606 -1.576
H -1.369 1.599 -0.342
O -0.779 -0.474 1.326
Br -0.788 4.144 1.089
H -1.445 -1.230 -3.351
H 2.686 0.757 2.397
Si -0.103 -1.119 -1.298
C -0.168 2.307 1.302
H -2.572 0.590 1.199
C -0.482 -2.826 -0.637
H 1.919 2.730 1.117
C 1.521 -1.224 -2.217
H -2.442 -0.609 -2.043
H 1.037 0.385 2.877
H 1.303 2.830 2.763
H 1.835 -0.263 -2.618
C -2.177 -0.428 1.133
H -2.616 -1.021 1.931
H -0.853 1.885 2.036
C 0.043 0.037 0.250
C 1.248 2.259 1.837
H 0.270 -3.132 0.092
C 1.465 -0.042 0.814
C -0.348 1.512 0.020
Br 0.704 2.270 -1.443
H 2.165 0.289 0.046
H 1.409 -1.920 -3.051
H -1.272 0.446 -2.841
H -1.454 -2.888 -0.152

Structure: CO[C@]1([Si](C)(C)C)CCC[C@@H](Br)[C@H]1Br

53
C17H31NOS2Si
Si 1.455 -2.288 -0.217
H 0.873 -3.517 2.496
C -1.965 4.254 -3.463
H 2.677 -4.293 -0.959
H -0.803 -4.031 0.382
C 0.402 -0.247 1.439
H -2.867 3.758 -3.827
H 2.659 -0.152 -0.575
H 0.608 2.199 2.659
H 0.343 1.875 -4.536
C -0.746 3.707 -4.199
H -0.513 0.060 5.894
C 0.137 -0.723 -2.098
H -1.043 2.296 3.266
H 3.528 -1.172 0.578
C 2.055 -4.059 -0.092
H -0.847 3.900 -5.267
C 0.889 -2.429 2.558
C -0.414 1.846 2.502
C -0.047 0.456 -2.287
H 1.245 -4.787 -0.058
H 3.607 -1.527 -1.146
C 2.950 -1.177 -0.348
H -1.297 -3.832 2.080
H 0.146 4.248 -3.866
C -0.316 1.872 -2.502
H -2.068 5.321 -3.674
H 0.078 0.209 0.502
H -2.742 4.445 -1.447
H -0.743 2.186 1.520
N -0.836 0.377 4.990
H 1.439 0.065 1.604
H -1.392 1.646 -4.337
H -1.492 -0.018 2.411
C -1.389 -3.418 1.074
S -1.773 2.310 -1.495
H 0.525 2.460 -2.120
C -0.015 -0.175 3.934
S -0.058 -2.007 4.039
C -0.465 0.322 2.566
C 0.364 -1.769 1.283
O -1.018 -2.061 1.028
H 1.933 -2.134 2.697
H -1.791 0.055 4.883
C 0.417 -2.118 -1.787
H 2.670 -4.203 0.798
C -0.532 2.213 -3.977
H -2.433 -3.460 0.774
H 0.956 -2.586 -2.615
H 1.018 0.139 4.108
H -0.988 4.574 -1.560
C -1.863 4.055 -1.959
H -0.519 -2.665 -1.658

Structure: CO[C@]1([Si](C)(C)CC#C[C@H]2CCCCS2)CS[C@H](N)[C@@H](C)C1